**Geometry and vibrations of C=C(COC)CO/C=C\N, C7H13NO2, calculated (gas phase, Å, at the energy minimum)**

23
C=C(COC)CO/C=C\N C7H13NO2
H 2.65 1.95 -1.32
N 1.31 -2.24 1.07
C 2.34 1.76 -0.28
H 2.73 0.78 0.02
H 0.76 -0.15 -0.74
H -3.13 0.84 -1.33
H 0.47 1.05 -2.01
H -2.57 0.45 0.92
C -1.50 0.62 0.82
C -1.01 -1.67 0.85
O 0.94 1.81 -0.15
C -1.14 0.80 -0.63
H 2.76 2.53 0.36
H -2.02 -1.89 0.52
H -0.20 -3.53 0.34
O -0.77 -0.45 1.42
H 1.83 -3.01 1.46
C -2.08 0.92 -1.57
H -1.82 1.09 -2.61
C -0.01 -2.55 0.75
H 1.37 -1.43 1.68
C 0.32 0.83 -0.95
H -1.22 1.50 1.39

Frequencies (harmonic, cm-1): 32, 52, 78, 101, 114, 176, 200, 232, 274, 320, 348, 351, 432, 496, 549, 601, 692, 726, 732, 748, 875, 884, 934, 973, 976, 1009, 1043, 1062, 1074, 1138, 1163, 1188, 1201, 1231, 1266, 1296, 1312, 1338, 1384, 1411, 1424, 1464, 1482, 1495, 1499, 1511, 1524, 1647, 1711, 1738, 2985, 2994, 3021, 3026, 3049, 3118, 3139, 3142, 3188, 3227, 3232, 3547, 3652
Zero-point energy: 124.1 kcal/mol
Entropy at 298.15 K (vibrations below 60 cm^-1 counted as 60): 447.7 J/(mol K)
Rotational constants (GHz): 1.463, 1.043, 0.730